Reaction enthalpies from bond strengths (computed, isolated molecules, 298.15 K, bond dissociation enthalpies in kcal/mol, from a machine-learned potential, ±0.5 kcal/mol)

CC(O)=CCCl + [H][H] → CC=CCCl + O; broken C-O in CC(O)=CCCl 110.4, H-H in [H][H] 104.1; formed C-H in CC=CCCl 108.5, O-H in O 118.6; ΔH 214.5 - 227.1 = -12.6 kcal/mol

CC(O)=CF + BrBr → Br + OC(=CF)CBr; broken H-C in CC(O)=CF 89.6, Br-Br in BrBr 46.0; formed H-Br in Br 87.2, C-Br in OC(=CF)CBr 56.1; ΔH 135.6 - 143.3 = -7.7 kcal/mol

CC(O)=Cc1ccc(C)cc1 + CCl → CCC(O)=Cc1ccc(C)cc1 + Cl; broken C-H in CC(O)=Cc1ccc(C)cc1 85.9, C-Cl in CCl 83.6; formed C-C in CCC(O)=Cc1ccc(C)cc1 73.5, H-Cl in Cl 103.0; ΔH 169.5 - 176.5 = -7.0 kcal/mol

CC(O)=Cc1ccc([N+](=O)[O-])cc1 + F → O=[N+]([O-])c1ccc(C=C(O)F)cc1 + C; broken C-C in CC(O)=Cc1ccc([N+](=O)[O-])cc1 102.5, F-H in F 136.3; formed C-F in O=[N+]([O-])c1ccc(C=C(O)F)cc1 126.2, C-H in C 104.7; ΔH 238.8 - 230.9 = 7.9 kcal/mol

CC=C(O)CCCO + ClCl → Cl + CC=C(O)CC(Cl)CO; broken H-C in CC=C(O)CCCO 99.1, Cl-Cl in ClCl 57.8; formed H-Cl in Cl 103.0, C-Cl in CC=C(O)CC(Cl)CO 86.3; ΔH 156.9 - 189.3 = -32.4 kcal/mol